Reaction enthalpies from bond strengths (calculated, isolated molecules, 298.15 K, bond dissociation enthalpies in kcal/mol, machine-learned potential, ±0.5 kcal/mol)

COCN=CCCl + Cl -> CCl + OCN=CCCl; broken C-O in COCN=CCCl 83.1, Cl-H in Cl 103.0; formed C-Cl in CCl 83.6, O-H in OCN=CCCl 105.2; ΔH 186.1 - 188.8 = -2.7 kcal/mol

Cc1cccc(F)c1 + ClCl -> Cc1cc(F)ccc1Cl + Cl; broken C-H in Cc1cccc(F)c1 113.5, Cl-Cl in ClCl 57.8; formed C-Cl in Cc1cc(F)ccc1Cl 97.8, H-Cl in Cl 103.0; ΔH 171.3 - 200.8 = -29.5 kcal/mol